Electron affinities of radicals (calculated, isolated molecules, 298.15 K, from a machine-learned potential, ±0.02 eV):

| radical | anion | electron affinity (eV) |
| --- | --- | --- |
| Cn1cnc(C([NH])=O)n1 | Cn1cnc(C([NH-])=O)n1 | 2.804 |
| COC1C[C](C#N)CN1 | COC1C[C-](C#N)CN1 | 1.340 |
| COC1CC(C#N)C[N]1 | COC1CC(C#N)C[N-]1 | 1.842 |